## Geometry, calculated (gas phase, Å, at the energy minimum)

24
C7H12O4S
H 1.912 2.139 -1.207
H 1.726 -0.527 2.865
C -1.319 -0.999 -1.514
H 0.335 -1.399 0.713
H -2.114 0.285 0.034
H -0.847 -1.983 -1.584
C 1.156 0.396 2.921
S -0.477 0.104 2.325
C -1.552 -0.646 -0.048
H -0.923 1.010 -2.192
C 1.738 1.293 -1.895
C -0.417 0.043 -2.163
H -0.150 -0.229 -3.184
O 2.204 1.261 -3.005
H -2.271 -1.060 -2.039
H 1.035 0.705 3.957
H -2.106 -1.427 0.471
C 0.862 0.189 -1.352
O -1.032 -1.020 3.021
H 1.432 -0.749 -1.389
O -1.177 1.353 2.295
H 1.610 1.185 2.331
C -0.210 -0.449 0.635
O 0.586 0.525 0.003

Structure: CS(=O)(=O)[C@H]1CCC[C@@H](C=O)O1

23
C11H12
H 2.852 0.474 -0.682
H -0.115 1.390 2.555
C 0.588 0.758 -0.811
H 1.130 0.278 1.961
C 1.890 -0.019 -0.690
H 0.105 3.386 -0.527
C -1.947 -1.784 -0.098
C -0.641 -2.444 -0.018
C -1.825 -0.556 -0.656
H -2.870 -2.222 0.255
H -0.431 -0.494 -2.214
C 0.171 0.743 1.729
H -0.563 -0.060 1.644
H 0.636 1.475 -1.631
H 2.470 -2.074 -0.351
C 0.255 1.521 0.450
H -2.633 0.125 -0.874
C 0.271 -1.613 -0.572
H -0.452 -3.382 0.481
C 0.038 2.838 0.404
C 1.695 -1.344 -0.532
H -0.212 3.396 1.296
C -0.411 -0.394 -1.121

Structure: C=C(C)[C@H]1C=CC2=CC=C[C@H]21

23
C11H12
H -2.105 -2.583 1.425
H 3.859 0.572 1.116
H -1.527 0.660 -2.293
H -3.595 -0.906 0.639
C -0.386 -0.316 -0.569
H -0.053 0.933 1.138
C -1.225 -2.186 0.925
C 1.144 1.512 -0.519
H -3.007 0.459 -0.459
C -1.551 -0.953 0.136
C 2.468 1.659 -0.294
C 2.859 0.673 0.721
C 0.176 1.771 -1.569
H 1.794 -0.850 1.836
C 1.796 -0.086 1.074
H 0.189 -1.103 -1.070
C -0.710 0.758 -1.592
H 0.202 2.599 -2.260
C -2.783 -0.439 0.099
H -0.814 -2.960 0.274
C 0.581 0.450 0.382
H -0.466 -1.972 1.680
H 3.152 2.308 -0.819

Structure: C=C(C)[C@H]1C=CC2=CC=C[C@@H]21

17
C7H7NOS
H 0.418 1.619 -2.296
H 1.542 -3.402 0.097
H -0.825 1.729 2.137
C 1.112 -2.411 0.035
H -1.876 2.744 1.127
C 1.326 -1.634 -1.085
H 1.924 -2.012 -1.902
O -0.606 2.237 -0.885
N 0.384 -2.018 1.089
C -0.005 0.085 -0.071
C -0.674 1.411 0.013
H -2.271 1.036 1.411
C -0.144 -0.803 1.008
C 0.768 -0.353 -1.166
S 1.118 0.524 -2.633
H -0.728 -0.501 1.866
C -1.463 1.749 1.254

Structure: CC(=O)c1cnccc1S

26
C9H16O
C -0.153 -0.877 -0.035
H -1.042 -0.713 -0.661
H 1.105 2.792 -1.327
H 0.918 1.300 -3.118
H -0.890 -1.734 3.053
O 0.971 -1.163 -0.840
H -0.767 0.636 2.879
C 0.073 0.324 0.884
H -0.912 1.932 -0.130
C 0.101 1.680 0.203
H -0.544 0.974 -2.225
C -1.225 -1.375 2.082
H 0.383 2.440 0.936
C -1.023 0.154 1.937
H -0.906 -2.863 0.478
C 0.970 -0.566 -2.124
C 0.544 0.900 -2.173
H 0.563 -2.354 1.302
H -2.281 -1.630 1.999
H -1.941 0.624 1.577
C 1.037 1.752 -1.003
H 1.050 0.143 1.347
H 2.045 1.444 -0.714
C -0.409 -2.013 0.944
H 0.335 -1.148 -2.802
H 1.999 -0.660 -2.470

Structure: C1CC[C@H]2CCC[C@@H]2OC1

26
C8H16O2
H -0.661 -3.188 2.252
H -1.019 0.070 -0.788
C -1.415 -1.487 1.203
H 0.346 3.257 0.679
H 0.890 0.941 1.410
H -1.460 -0.874 2.109
H 0.410 1.302 -2.544
C 1.088 -0.153 -1.112
H 1.528 3.257 -1.524
H -0.666 -3.440 -0.096
C 0.225 2.425 -0.015
H 2.147 1.059 -2.548
C 1.277 1.142 -1.896
H -2.258 -1.224 0.555
H -2.421 -3.170 2.062
O -1.416 -3.764 0.410
C 1.422 2.333 -0.954
O -0.198 -1.295 0.509
H -0.674 2.634 -0.602
C -0.108 -0.059 -0.185
H 2.336 2.214 -0.364
H -0.852 1.203 1.402
H 0.955 -1.002 -1.784
C -1.478 -2.951 1.564
C 0.028 1.126 0.762
H 1.974 -0.354 -0.504

Structure: OCCOC1CCCCC1